Isomers of C8H14FNOS, calculated (gas phase, 298.15 K, ±0.9 kJ/mol)

isomer: ΔH relative to the lowest isomer listed (kJ/mol)
- CC(=O)N[C@@H]1CC[C@H](F)CSC1: 3
- CC(=O)N[C@@H]1CC[C@@H](F)CSC1: 0